Calculated proton affinities of Cc1cncnc1C(=O)NC1(Br)CCS1 (isolated molecules, 298.15 K, from a machine-learned potential, ±0.03 eV)

ion formed,atom,proton affinity (eV)
Cc1cnc[nH+]c1C(=O)NC1(Br)CCS1,N,9.244
Cc1c[nH+]cnc1C(=O)NC1(Br)CCS1,N,9.188
Cc1cncnc1C(=[OH+])NC1(Br)CCS1,O,9.074
Cc1cncnc1C(=O)NC1(Br)CC[SH+]1,S,8.836